Computed enthalpies of homolysis (gas phase, 298.15 K, machine-learned potential, ±0.5 kcal/mol)

Cc1cccc(N)c1:

bond: radicals formed | enthalpy of homolysis (kcal/mol)
C-H: [CH2]c1cccc(N)c1 + [H] | 89.6
N-H: Cc1cccc([NH])c1 + [H] | 90.5
C-C: [CH3] + Nc1c[c]ccc1 | 102.9
C-N: Cc1c[c]ccc1 + [NH2] | 103.8
C-H: Cc1c[c]cc(N)c1 + [H] | 112.3
C-H: Cc1[c]c(N)ccc1 + [H] | 113.1
C-H: Cc1cc[c]c(N)c1 + [H] | 113.5
C-H: Cc1[c]ccc(N)c1 + [H] | 113.5

Cc1cccc(O)c1:

O-H: Cc1cccc([O])c1 + [H] | 87.1
C-H: [CH2]c1cccc(O)c1 + [H] | 89.6
C-C: [CH3] + Oc1c[c]ccc1 | 103.2
C-O: Cc1c[c]ccc1 + [OH] | 111.3
C-H: Cc1c[c]cc(O)c1 + [H] | 112.5
C-H: Cc1[c]c(O)ccc1 + [H] | 113.1
C-H: Cc1[c]ccc(O)c1 + [H] | 113.5
C-H: Cc1cc[c]c(O)c1 + [H] | 113.5